**Calculated conformers (isolated molecules, atoms numbered as in the SMILES, hydrogens last, ±0.004 eV)**

O=C1OC[C@@H]([N+](=O)[O-])[C@H]1c1ccc(Cl)cc1:

conformer  shape                                 ΔE (eV)
1          C4-C5-N6-O7 -138°; C5-C9-C10-C11 91°  0.000
2          C4-C5-N6-O7 6°; C5-C9-C10-C11 86°     0.035

O=C1OC[C@@H]([SiH3])[C@@H]1Br:

conformer  shape                    ΔE (eV)
1          differs in other angles  0.000
2          differs in other angles  0.024